## Geometry (calculated, gas phase, Å, at the energy minimum)

46
C16H22O8
O 0.1325 -3.9998 -0.2897
H -1.3657 0.0425 0.4353
C -0.9589 3.3322 -1.9094
H -0.2016 4.0274 -2.2524
C -0.5194 -0.3067 -1.9577
H -0.2609 -3.0777 -2.1049
H 1.3204 -3.8149 -1.8942
C -1.2290 1.0136 -1.8243
C 2.0556 1.1094 -1.4100
C 1.2540 0.4837 -0.2696
O 0.5837 1.5065 0.4359
H 2.0221 0.0435 0.3780
C 1.0442 -1.7383 2.1185
O -2.3467 1.1628 -1.3906
O 2.0758 -1.3140 2.5912
C -0.1860 -0.8884 1.9201
H 3.0143 2.6292 -1.8472
C -0.0891 0.4994 2.5554
C -0.7197 -0.8355 0.4650
H 1.8771 1.1979 2.0110
H -1.0906 0.9328 2.5663
H 1.8234 -1.5767 -1.8408
H -0.6432 -3.5457 0.0590
H -1.8999 3.4954 -2.4272
H 0.9519 -2.7944 1.8210
O 2.3791 0.5474 -2.4238
H 0.1489 -0.2742 -2.8145
H -1.2741 -1.0741 -2.1085
O 2.4602 2.3502 -1.1066
C 0.8366 1.4839 1.8420
C 0.4315 3.9387 2.8005
H 0.2709 4.9138 3.1886
O -1.5353 -1.9682 0.1850
H -3.4264 -2.6788 0.3016
H -1.1047 3.4258 -0.8365
O -0.4450 2.0285 -2.2098
H 0.2457 0.4102 3.5892
H -0.9721 -1.4251 2.4645
C 0.6290 2.8389 2.3514
C 0.2988 -0.6642 -0.6914
H -3.3093 -0.9294 -0.0348
C 1.1916 -1.8888 -1.0091
C 0.5570 -3.2218 -1.3934
H -3.0007 -1.5543 1.6053
C -2.8955 -1.7610 0.5368
H 1.8699 -2.0815 -0.1751

Structure: C#C[C@H]1C[C@H](C=O)[C@H](OC)[C@@](CCO)(CC(=O)OC)[C@@H](C(=O)O)O1